# Geometry, computed (gas phase, Å, at the energy minimum)

## O=C(O)C/C=C\OCCc1ccccc1, C12H14O3

29
C12H14O3
C 0.593 0.102 -3.262
C 1.622 1.332 0.921
C 0.107 -1.166 -2.952
H -2.349 -1.267 1.903
C 1.288 -0.110 2.999
C -1.605 -1.049 1.131
O 1.219 2.364 0.451
C -0.806 1.043 -1.537
C 0.132 1.206 -2.554
H 1.322 0.227 -4.051
C 0.128 -0.656 2.638
H -0.262 -1.541 3.129
C 1.902 1.117 2.388
H 1.805 -0.573 3.826
H -1.204 -2.311 -1.704
H 0.509 2.194 -2.778
C -0.830 -1.322 -1.939
H -1.109 -1.981 0.847
H 0.456 -2.029 -3.502
C -2.260 -0.413 -0.079
O 1.941 0.260 0.176
H 2.987 1.057 2.492
H -2.689 0.545 0.216
C -1.293 -0.220 -1.216
O -0.642 -0.137 1.647
H -1.132 1.903 -0.968
H -3.082 -1.060 -0.392
H 1.577 2.021 2.901
H 1.674 0.465 -0.732

Rotational constants (GHz): 0.902, 0.506, 0.392

## OC1=C[C@@H](c2ccc(F)cc2)C1, C10H9FO

21
C10H9FO
H 0.954 -2.370 -1.357
H -3.639 1.144 1.091
C -0.043 -0.258 1.239
H 1.719 1.366 -0.506
C -1.890 0.567 -0.047
H 3.727 -1.641 -1.749
F -2.755 0.608 3.456
C -2.049 0.432 2.325
H -0.452 0.015 -2.131
H -0.349 -0.319 3.378
C 1.499 0.781 -1.397
C 2.218 -0.528 -1.501
H 1.540 1.417 -2.281
C -2.631 0.757 1.116
C -0.592 0.063 -0.005
H -2.333 0.815 -1.003
C 1.134 -1.306 -1.371
C -0.764 -0.074 2.411
C 0.204 -0.107 -1.267
O 3.541 -0.701 -1.687
H 0.960 -0.661 1.286

Rotational constants (GHz): 2.984, 0.436, 0.404

## CC(=O)O[C@@H]1O[C@@H]1[S@@](C)=O, C5H8O4S

18
C5H8O4S
H -0.800 1.793 -1.135
O -0.989 0.077 2.965
H -0.158 2.155 1.360
C -1.050 -1.901 -2.578
C 1.630 0.364 2.750
S 0.096 -0.182 1.991
H -2.030 -2.117 -2.159
O -0.397 0.370 -3.062
O 1.007 1.221 -0.196
C -0.674 -0.488 -2.274
C 0.031 1.215 0.850
O -0.686 -0.274 -0.921
H 2.411 0.381 1.992
H -0.334 -2.572 -2.107
C -0.349 1.014 -0.537
H -1.055 -2.050 -3.651
H 1.871 -0.356 3.528
H 1.475 1.350 3.184

Rotational constants (GHz): 2.491, 0.617, 0.556